## Bond lengths and angles, computed (gas phase, atoms numbered as in the SMILES, hydrogens last)

### CSCC(=O)N(c1cncnn1)[C@@H](S)c1cc(Cl)ccc1/C=N/O

bond      length (Å)
C1-S2     1.802
S2-C3     1.808
C3-C4     1.511
C4=O5     1.218
C4-N6     1.377
N6-C7     1.408
C7:C8     1.405
C8:N9     1.315
N9:C10    1.344
C10:N11   1.323
N11:N12   1.339
N6-C13    1.464
C13-S14   1.831
C13-C15   1.512
C15:C16   1.390
C16:C17   1.390
C17-Cl18  1.726
C17:C19   1.384
C19:C20   1.387
C20:C21   1.398
C21-C22   1.465
C22=N23   1.277
N23-O24   1.391
N12:C7    1.320
C21:C15   1.413
C1-H25    1.088
C1-H26    1.087
C1-H27    1.088
C3-H28    1.087
C3-H29    1.087
C8-H30    1.083
C10-H31   1.080
C13-H32   1.085
S14-H33   1.339
C16-H34   1.081
C19-H35   1.079
C20-H36   1.082
C22-H37   1.088
O24-H38   0.961

angle       value (degrees)
C1-S2-C3    99.4
S2-C3-C4    112.1
C3-C4-O5    121.0
C3-C4-N6    118.4
O5-C4-N6    120.5
C4-N6-C7    123.5
C4-N6-C13   116.6
C7-N6-C13   119.9
N6-C7-C8    120.8
N6-C7-N12   117.6
C8-C7-N12   121.6
C7-C8-N9    120.4
C8-N9-C10   114.6
N9-C10-N11  127.0

### CSCC(=O)N(c1cncnn1)[C@@H](S)c1cc(Cl)ccc1/C=N\O

bond      length (Å)
C1-S2     1.802
S2-C3     1.805
C3-C4     1.515
C4=O5     1.215
C4-N6     1.385
N6-C7     1.405
C7:C8     1.402
C8:N9     1.317
N9:C10    1.340
C10:N11   1.326
N11:N12   1.331
N6-C13    1.466
C13-S14   1.817
C13-C15   1.519
C15:C16   1.388
C16:C17   1.388
C17-Cl18  1.728
C17:C19   1.386
C19:C20   1.387
C20:C21   1.396
C21-C22   1.476
C22=N23   1.281
N23-O24   1.402
N12:C7    1.325
C21:C15   1.408
C1-H25    1.088
C1-H26    1.087
C1-H27    1.088
C3-H28    1.087
C3-H29    1.087
C8-H30    1.082
C10-H31   1.080
C13-H32   1.089
S14-H33   1.340
C16-H34   1.079
C19-H35   1.080
C20-H36   1.078
C22-H37   1.085
O24-H38   0.960

angle       value (degrees)
C1-S2-C3    99.1
S2-C3-C4    112.9
C3-C4-O5    120.4
C3-C4-N6    118.9
O5-C4-N6    120.6
C4-N6-C7    124.0
C4-N6-C13   117.1
C7-N6-C13   118.7
N6-C7-C8    121.7
N6-C7-N12   117.0
C8-C7-N12   121.1
C7-C8-N9    120.3
C8-N9-C10   114.8
N9-C10-N11  126.7

### CO[C@@](O)(COC(F)(F)F)c1ccc(C#N)cc1

bond     length (Å)
C1-O2    1.423
O2-C3    1.402
C3-O4    1.398
C3-C5    1.524
C5-O6    1.434
O6-C7    1.340
C7-F8    1.319
C7-F9    1.337
C7-F10   1.335
C3-C11   1.518
C11:C12  1.395
C12:C13  1.386
C13:C14  1.396
C14-C15  1.435
C15#N16  1.158
C14:C17  1.395
C17:C18  1.388
C18:C11  1.392
C1-H19   1.085
C1-H20   1.092
C1-H21   1.088
O4-H22   0.963
C5-H23   1.088
C5-H24   1.088
C12-H25  1.081
C13-H26  1.080
C17-H27  1.080
C18-H28  1.079

angle      value (degrees)
C1-O2-C3   114.4
O2-C3-O4   112.2
O2-C3-C5   105.3
O2-C3-C11  111.8
O4-C3-C5   110.4
O4-C3-C11  108.2
C5-C3-C11  108.9
C3-C5-O6   106.2
C5-O6-C7   115.3
O6-C7-F8   108.2
O6-C7-F9   112.4
O6-C7-F10  112.3
F8-C7-F9   108.5
F8-C7-F10  108.6

### CP(C)c1ccc(-c2ccc(Cl)cc2)o1

bond      length (Å)
C1-P2     1.838
P2-C3     1.838
P2-C4     1.804
C4:C5     1.363
C5:C6     1.425
C6:C7     1.364
C7-C8     1.455
C8:C9     1.397
C9:C10    1.389
C10:C11   1.388
C11-Cl12  1.730
C11:C13   1.390
C13:C14   1.386
C7:O15    1.361
O15:C4    1.375
C14:C8    1.398
C1-H16    1.090
C1-H17    1.089
C1-H18    1.089
C3-H19    1.089
C3-H20    1.090
C3-H21    1.088
C5-H22    1.076
C6-H23    1.076
C9-H24    1.080
C10-H25   1.080
C13-H26   1.080
C14-H27   1.081

angle      value (degrees)
C1-P2-C3   98.8
C1-P2-C4   99.6
C3-P2-C4   99.6
P2-C4-C5   130.8
P2-C4-O15  120.2
C5-C4-O15  109.0
C4-C5-C6   107.1
C5-C6-C7   106.3
C6-C7-C8   133.2
C6-C7-O15  109.9
C8-C7-O15  116.9
C7-C8-C9   120.8
C7-C8-C14  120.4
C9-C8-C14  118.8

### CC(=O)CC(=O)c1cccc(-c2ccccc2)c1

bond     length (Å)
C1-C2    1.503
C2=O3    1.211
C2-C4    1.524
C4-C5    1.524
C5=O6    1.215
C5-C7    1.489
C7:C8    1.397
C8:C9    1.385
C9:C10   1.393
C10:C11  1.396
C11-C12  1.479
C12:C13  1.398
C13:C14  1.389
C14:C15  1.391
C15:C16  1.391
C16:C17  1.389
C11:C18  1.397
C18:C7   1.393
C17:C12  1.397
C1-H19   1.085
C1-H20   1.090
C1-H21   1.091
C4-H22   1.087
C4-H23   1.088
C8-H24   1.080
C9-H25   1.081
C10-H26  1.081
C13-H27  1.082
C14-H28  1.081
C15-H29  1.081
C16-H30  1.081
C17-H31  1.082
C18-H32  1.080

angle        value (degrees)
C1-C2-O3     122.7
C1-C2-C4     116.0
O3-C2-C4     121.3
C2-C4-C5     110.4
C4-C5-O6     119.9
C4-C5-C7     118.7
O6-C5-C7     121.4
C5-C7-C8     118.4
C5-C7-C18    121.6
C8-C7-C18    119.9
C7-C8-C9     119.6
C8-C9-C10    120.3
C9-C10-C11   120.9
C10-C11-C12  121.4

### COCC(=O)CC(F)F

bond    length (Å)
C1-O2   1.412
O2-C3   1.403
C3-C4   1.514
C4=O5   1.209
C4-C6   1.509
C6-C7   1.503
C7-F8   1.358
C7-F9   1.361
C1-H10  1.094
C1-H11  1.085
C1-H12  1.093
C3-H13  1.098
C3-H14  1.094
C6-H15  1.090
C6-H16  1.091
C7-H17  1.087

angle     value (degrees)
C1-O2-C3  111.5
O2-C3-C4  110.3
C3-C4-O5  119.9
C3-C4-C6  117.4
O5-C4-C6  122.7
C4-C6-C7  111.9
C6-C7-F8  109.7
C6-C7-F9  109.3
F8-C7-F9  106.9